One bond to hydrogen stretched or pressed, calculated positions (Å) and forces (kcal/mol/Å, ±0.2). Atoms in the order of the SMILES, hydrogens last

| molecule | bond | relaxed length (Å) | length (Å) | force on H, away from its neighbour (kcal/mol/Å) | energy above the relaxed shape (kcal/mol) |
| --- | --- | --- | --- | --- | --- |
| O=C1N[C@@H](CCO)[C@@H]1[SiH3] | C4–H11 | 1.093 | 1.005 | 84.2 | 3.4 |
| C[C@@H](N=[N+]=[N-])c1ccc(C#N)cc1 | C2–H17 | 1.094 | 1.007 | 82.9 | 3.3 |

## O=C1N[C@@H](CCO)[C@@H]1[SiH3]

| atom | x (Å) | y (Å) | z (Å) | Fx (kcal/mol/Å) | Fy (kcal/mol/Å) | Fz (kcal/mol/Å) |
| --- | --- | --- | --- | --- | --- | --- |
| O1 | -2.194 | 2.308 | 0.183 | 0.3 | 0.0 | 0.3 |
| C2 | -1.410 | 1.397 | 0.217 | -0.7 | -0.4 | -1.0 |
| N3 | -1.348 | 0.193 | -0.429 | -0.7 | 1.8 | 0.7 |
| C4 | -0.037 | -0.183 | 0.105 | 4.0 | 67.9 | -41.8 |
| C5 | 1.086 | -0.234 | -0.911 | 0.0 | 2.6 | -1.2 |
| C6 | 1.006 | -1.447 | -1.812 | -0.2 | 0.2 | -0.4 |
| O7 | -0.239 | -1.403 | -2.507 | 0.3 | 0.6 | 0.9 |
| C8 | -0.102 | 1.106 | 0.978 | 0.0 | 0.4 | -0.6 |
| Si9 | -0.287 | 0.866 | 2.823 | 0.4 | 0.4 | -0.2 |
| H10 | -1.815 | -0.146 | -1.252 | -0.3 | 0.1 | -0.6 |
| H11 | -0.073 | -1.042 | 0.626 | -3.4 | -71.7 | 44.0 |
| H12 | 1.063 | 0.677 | -1.514 | 0.4 | -0.5 | 0.0 |
| H13 | 2.041 | -0.262 | -0.382 | 0.2 | -0.1 | -0.1 |
| H14 | 1.838 | -1.442 | -2.520 | 0.0 | -0.1 | 0.2 |
| H15 | 1.071 | -2.359 | -1.211 | -0.1 | -0.3 | 0.0 |
| H16 | -0.280 | -2.149 | -3.105 | 0.0 | -0.8 | -0.6 |
| H17 | 0.676 | 1.832 | 0.738 | -0.1 | 0.2 | 0.1 |
| H18 | -1.349 | -0.129 | 3.062 | -0.3 | -0.3 | 0.1 |
| H19 | 0.982 | 0.350 | 3.380 | 0.0 | -0.1 | 0.1 |
| H20 | -0.624 | 2.138 | 3.484 | 0.0 | 0.0 | 0.1 |

## C[C@@H](N=[N+]=[N-])c1ccc(C#N)cc1

| atom | x (Å) | y (Å) | z (Å) | Fx (kcal/mol/Å) | Fy (kcal/mol/Å) | Fz (kcal/mol/Å) |
| --- | --- | --- | --- | --- | --- | --- |
| C1 | -2.679 | -0.372 | 0.410 | -0.5 | 0.9 | -0.9 |
| C2 | -1.415 | -1.136 | 0.061 | -9.1 | 60.2 | -49.6 |
| N3 | -1.630 | -1.704 | -1.293 | -0.6 | 0.1 | -1.7 |
| N4 | -0.683 | -2.384 | -1.701 | 0.0 | -0.1 | 0.0 |
| N5 | 0.125 | -3.020 | -2.178 | 0.4 | -0.3 | -0.3 |
| C6 | -0.191 | -0.253 | 0.112 | -0.4 | 1.5 | -1.2 |
| C7 | 0.037 | 0.696 | -0.886 | -0.1 | 0.2 | -0.3 |
| C8 | 1.140 | 1.532 | -0.823 | 0.4 | 0.4 | 0.0 |
| C9 | 2.031 | 1.424 | 0.248 | 0.1 | -0.5 | 0.3 |
| C10 | 3.175 | 2.287 | 0.317 | -1.2 | -0.7 | -0.1 |
| N11 | 4.096 | 2.985 | 0.374 | 0.9 | 0.7 | 0.1 |
| C12 | 1.815 | 0.475 | 1.247 | 0.0 | 0.5 | -0.5 |
| C13 | 0.707 | -0.358 | 1.170 | -0.3 | -0.4 | 0.0 |
| H14 | -2.834 | 0.435 | -0.305 | -0.4 | 0.3 | 0.2 |
| H15 | -3.540 | -1.037 | 0.376 | 0.1 | 0.1 | 0.0 |
| H16 | -2.595 | 0.057 | 1.406 | 0.1 | -0.1 | 0.0 |
| H17 | -1.291 | -1.893 | 0.713 | 10.1 | -62.7 | 53.3 |
| H18 | -0.650 | 0.771 | -1.718 | 0.3 | -0.1 | 0.4 |
| H19 | 1.319 | 2.266 | -1.595 | 0.1 | 0.0 | 0.0 |
| H20 | 2.512 | 0.393 | 2.067 | 0.1 | 0.0 | 0.1 |
| H21 | 0.542 | -1.100 | 1.941 | 0.1 | 0.0 | 0.1 |